Isomers, computed (isolated molecules, 298.15 K)

C7H8FN3O2 (±2 kJ/mol)

isomer: enthalpy above the lowest of these (kJ/mol)
CC(=O)c1nncnc1C[C@@H](O)F: 104.8
CNc1nncc(C(=O)OC)c1F: 124.3
COc1ncc(NC(C)=O)nc1F: 0.0
O/N=C/[C@@](O)(F)Cc1cnccn1: 171.0

C8H15NO2SSi (±2 kJ/mol)

Cc1onc(S)c1[Si](C)(C)CCO: 242.9
C[Si](C)(C)c1ccc(S(C)(=O)=O)[nH]1: 142.7
C[Si](C)(C)CS(=O)(=O)c1cc[nH]c1: 143.6
CS[C@@H]1C(=O)NC(=O)[C@H]1[Si](C)(C)C: 0.0

C10H15NO2 (±1 kJ/mol)

C=C(C)C(=C)CO/C=C\NC(C)=O: 0.0
C=C(C)C(=C)CO/C=C/NC(C)=O: 12.6

C11H14F3N3O3S (±4 kJ/mol)

CC(=O)[C@@](CN)(C(F)F)C(C)(C)OC(=O)c1nsc(F)n1: 0.0
ON[C@@H]1CSOCC[C@@H]1COc1cc(C(F)(F)F)ncn1: 181.6